Conformers, computed (gas phase, atoms numbered as in the SMILES, hydrogens last, ±0.4 kJ/mol):

C[Si](C)(C)c1csc([C@H](CCc2nnns2)c2ccccc2Cl)c1:

conformer: shape | relative energy (kJ/mol)
1: C1-Si2-C5-C6 -130°; S7-C8-C9-C10 -142°; C8-C9-C10-C11 71°; C9-C10-C11-C12 -77°; C10-C11-C12-N13 -69° | 0.0
2: C1-Si2-C5-C6 128°; S7-C8-C9-C10 -162°; C8-C9-C10-C11 -179°; C9-C10-C11-C12 87°; C10-C11-C12-N13 52° | 5.1
3: C1-Si2-C5-C6 -122°; S7-C8-C9-C10 -117°; C8-C9-C10-C11 -56°; C9-C10-C11-C12 -60°; C10-C11-C12-N13 122° | 7.7
4: C1-Si2-C5-C6 7°; S7-C8-C9-C10 -150°; C8-C9-C10-C11 66°; C9-C10-C11-C12 -170°; C10-C11-C12-N13 -93° | 8.3
5: C1-Si2-C5-C6 -120°; S7-C8-C9-C10 -31°; C8-C9-C10-C11 -164°; C9-C10-C11-C12 -54°; C10-C11-C12-N13 -28° | 9.9

COCCOC(=O)OCC(C)(C)C:

1: C1-O2-C3-C4 177°; O2-C3-C4-O5 -67°; C3-C4-O5-C6 -80°; C4-O5-C6-O7 -1°; O5-C6-O8-C9 -177° | 0.0
2: C1-O2-C3-C4 77°; O2-C3-C4-O5 62°; C3-C4-O5-C6 -96°; C4-O5-C6-O7 -9°; O5-C6-O8-C9 -180° | 0.0
3: C1-O2-C3-C4 178°; O2-C3-C4-O5 -72°; C3-C4-O5-C6 177°; C4-O5-C6-O7 0°; O5-C6-O8-C9 180° | 0.5
4: C1-O2-C3-C4 -177°; O2-C3-C4-O5 -173°; C3-C4-O5-C6 -82°; C4-O5-C6-O7 0°; O5-C6-O8-C9 -179° | 1.1
5: C1-O2-C3-C4 83°; O2-C3-C4-O5 -71°; C3-C4-O5-C6 -81°; C4-O5-C6-O7 -2°; O5-C6-O8-C9 179° | 2.1

CC(=O)NCOCC=O:

1: C1-C2-N4-C5 -169°; C2-N4-C5-O6 88°; N4-C5-O6-C7 -73°; C5-O6-C7-C8 91°; O6-C7-C8-O9 -2° | 0.0
2: C1-C2-N4-C5 -7°; C2-N4-C5-O6 -71°; N4-C5-O6-C7 -63°; C5-O6-C7-C8 -71°; O6-C7-C8-O9 5° | 16.2
3: C1-C2-N4-C5 17°; C2-N4-C5-O6 77°; N4-C5-O6-C7 177°; C5-O6-C7-C8 74°; O6-C7-C8-O9 -3° | 16.7
4: C1-C2-N4-C5 -176°; C2-N4-C5-O6 -83°; N4-C5-O6-C7 -25°; C5-O6-C7-C8 -59°; O6-C7-C8-O9 11° | 17.1
5: C1-C2-N4-C5 180°; C2-N4-C5-O6 89°; N4-C5-O6-C7 50°; C5-O6-C7-C8 58°; O6-C7-C8-O9 -106° | 19.8

CC(C)c1ccc2c(C3CC3)c[nH]c2c1:

1: C1-C2-C4-C5 61°; C7-C8-C9-C10 81° | 0.0
2: C1-C2-C4-C5 62°; C7-C8-C9-C10 -147° | 0.0
3: C1-C2-C4-C5 62°; C7-C8-C9-C10 36° | 2.3
4: C1-C2-C4-C5 -118°; C7-C8-C9-C10 35° | 3.4

O=C(CB(O)O)C(=O)Cc1ccc(Cl)cc1:

1: O1-C2-C3-B4 102°; C2-C3-B4-O5 57°; C3-B4-O5-H19 -1°; C3-B4-O6-H20 -178°; O1-C2-C7-O8 -154°; hydrogen bond O5-H···O8 1.89 Å | 0.0
2: O1-C2-C3-B4 -109°; C2-C3-B4-O5 -64°; C3-B4-O5-H19 1°; C3-B4-O6-H20 179°; O1-C2-C7-O8 177°; hydrogen bond O5-H···O8 1.95 Å | 2.5
3: O1-C2-C3-B4 105°; C2-C3-B4-O5 -178°; C3-B4-O5-H19 -1°; C3-B4-O6-H20 179°; O1-C2-C7-O8 161° | 10.3

C=C/C=C(/C(=O)C=O)c1ccco1:

1: C1-C2-C3-C4 180°; C3-C4-C5-O6 168°; C4-C5-C7-O8 -33°; C3-C4-C9-C10 170° | 0.0
2: C1-C2-C3-C4 -174°; C3-C4-C5-O6 24°; C4-C5-C7-O8 26°; C3-C4-C9-C10 39° | 2.3
3: C1-C2-C3-C4 175°; C3-C4-C5-O6 -20°; C4-C5-C7-O8 156°; C3-C4-C9-C10 -39° | 13.0
4: C1-C2-C3-C4 32°; C3-C4-C5-O6 159°; C4-C5-C7-O8 -23°; C3-C4-C9-C10 -144° | 20.3
5: C1-C2-C3-C4 -32°; C3-C4-C5-O6 -180°; C4-C5-C7-O8 -32°; C3-C4-C9-C10 142° | 21.8